Calculated geometry (gas phase, Å, at the energy minimum)

22
C7H10N4O
H 0.24 -1.83 -3.04
N 0.66 -1.40 -0.69
N 0.02 -0.87 -2.84
O 1.54 -1.82 2.72
H 2.53 -3.74 1.42
H -1.14 1.26 -1.72
C -1.24 2.14 0.87
H -0.64 3.55 -0.47
C -0.62 0.60 -1.04
C 0.71 -1.08 0.62
C 0.01 -0.57 -1.49
H 0.21 0.22 2.22
H -2.07 3.88 0.21
N -1.51 3.13 -0.16
C 0.12 0.04 1.16
H -0.74 -0.50 -3.38
H 1.89 -3.16 -0.10
C -0.57 0.91 0.31
H -2.20 1.83 1.29
N 1.99 -3.08 0.89
C 1.45 -2.02 1.52
H -0.64 2.51 1.70
SMILES: NCc1cc(N)nc(C(N)=O)c1

22
C10H8O3S
H -2.05 -2.16 -0.82
C 0.59 -0.49 0.37
H 0.47 -2.58 -0.14
O 2.70 -1.48 0.85
S -0.48 0.86 0.35
C 2.68 0.71 1.29
H 4.65 -1.93 1.39
H 4.82 0.73 2.00
H -2.59 2.97 -2.45
C -1.39 -1.40 -0.45
O -3.59 0.96 -2.86
O -2.59 2.52 -1.60
C 3.93 -1.13 1.32
C 1.95 -0.35 0.84
C -1.78 -0.10 -0.27
C -3.13 0.48 -0.54
H -3.46 1.11 0.29
C 3.97 0.19 1.61
H -3.84 -0.33 -0.67
C -0.03 -1.63 -0.08
C -3.15 1.31 -1.80
H 2.33 1.72 1.39
SMILES: O=C(O)Cc1ccc(-c2ccco2)s1

26
C10H14O2
C -2.30 -0.12 -1.34
H 1.90 1.84 0.62
H -4.59 -0.92 0.00
C -3.41 -1.01 -1.80
H -1.07 -1.61 -0.52
O 4.86 0.98 3.08
H -3.58 -0.87 -2.87
H 1.10 -1.16 0.56
H 4.04 2.33 1.67
H -3.14 -2.06 -1.64
C 5.62 0.83 1.89
H -2.42 0.94 -1.52
C -0.14 0.32 -0.26
H -4.97 0.34 -1.17
C -4.71 -0.72 -1.06
H 6.42 1.55 1.76
C 2.03 0.78 0.81
C -1.20 -0.55 -0.71
H 5.86 -0.19 1.62
H -5.95 -1.36 -2.41
C 3.16 0.36 1.41
C 4.23 1.28 1.83
O -5.77 -1.55 -1.49
C 0.98 -0.10 0.37
H 3.31 -0.69 1.62
H -0.26 1.39 -0.45
SMILES: OCC/C=C/C=C/C=C/[C@@H]1CO1

26
C10H14O2
H -0.05 -1.78 2.57
H -0.06 0.90 -5.02
H 0.28 0.77 -1.25
C 1.74 1.59 -3.99
C -1.69 -0.08 4.27
H 0.45 -2.17 -2.21
C 0.06 -0.13 1.29
H -1.82 0.45 5.21
C 0.53 -0.66 -3.63
O 0.56 1.82 -3.22
H -0.04 1.12 3.62
H 0.60 -1.41 -4.41
H 0.42 -0.31 4.55
C 0.56 0.72 -4.14
C -0.26 0.07 3.78
C 0.30 -0.30 -1.15
C -0.05 -0.69 2.50
C 0.20 -0.88 0.06
H -1.92 -1.13 4.45
H 2.58 1.21 -3.42
H -2.43 0.15 2.50
C 0.44 -1.10 -2.36
H 1.95 2.34 -4.74
H 0.06 0.96 1.21
H 0.22 -1.96 0.14
O -2.62 0.50 3.37
SMILES: OCC/C=C/C=C/C=C\[C@@H]1CO1

28
C12H11FN2S2
H -2.03 -0.38 3.33
C 1.07 1.60 2.01
N 0.24 -0.20 -1.02
H -1.60 -1.75 -4.29
C 0.38 0.73 1.19
C -0.31 -0.23 -3.39
S 1.24 2.75 4.60
C -1.17 0.17 2.96
H 0.05 -3.60 -3.36
H -1.05 0.53 -3.11
C 0.80 -0.29 -2.35
H 1.57 0.48 -2.52
H -1.24 -0.65 0.99
H -1.52 1.00 5.79
H -1.42 -1.85 -2.52
C -0.49 1.06 3.81
C -0.74 0.02 1.67
C 0.63 1.76 3.33
H 1.93 2.14 1.64
C 0.26 -2.57 -3.62
C 0.84 0.56 -0.20
N 0.10 2.27 5.71
H 1.73 1.13 -0.48
S 1.58 -1.93 -2.57
C -0.72 1.40 5.18
F 0.66 -2.57 -4.96
H 0.11 0.04 -4.36
C -0.91 -1.62 -3.46
SMILES: F[C@@H]1CC[C@@H](/N=C/c2ccc3cnsc3c2)S1

28
C12H11FN2S2
C -2.69 -2.13 -2.87
C -2.19 -0.71 -0.92
C -2.01 -0.84 -2.43
N 4.43 2.20 3.58
C 1.81 2.80 1.06
H -0.37 -1.25 0.87
H 0.13 2.33 -0.19
C -2.21 -3.19 -1.90
S -2.29 -2.44 -0.27
C 0.70 0.65 1.02
F -0.91 -3.56 -2.23
H -2.81 -4.10 -1.90
H -2.41 0.04 -2.94
C 3.78 2.93 2.71
H -2.43 -2.41 -3.89
C 1.56 0.14 1.98
C 0.83 1.98 0.56
H -0.94 -0.90 -2.64
C 2.69 2.30 2.04
H -3.16 -0.25 -0.69
H 4.10 3.95 2.55
H 1.91 3.82 0.70
S 3.77 0.68 3.66
H 1.45 -0.88 2.32
N -1.19 0.17 -0.38
C -0.35 -0.23 0.49
C 2.56 0.98 2.49
H -3.77 -2.05 -2.79
SMILES: F[C@@H]1CC[C@H](/N=C/c2ccc3cnsc3c2)S1